**Reaction energies (computed, gas phase, 298.15 K, ±2 kJ/mol)**

{"reaction": "CCC=CC=CN + methane, C -> C=CC=CN + propane, CCC", "type": "exchange of groups with methane", "delta_h_kj_per_mol": 19, "gibbs_energy_of_reaction_kj_per_mol": 14}
{"reaction": "CCC=CC=CN + hydrogen, [H][H] -> CCCCC=CN", "type": "hydrogenation of the C=C bond", "delta_h_kj_per_mol": -98, "gibbs_energy_of_reaction_kj_per_mol": -61}
{"reaction": "CSc1csnn1 + nitric acid, O[N+](=O)[O-] -> CSc1nnsc1[N+](=O)[O-] + water, O", "type": "nitration of the aromatic ring with nitric acid", "delta_h_kj_per_mol": -90, "gibbs_energy_of_reaction_kj_per_mol": -82}
{"reaction": "CSc1csnn1 + hydrogen peroxide, OO -> CS(=O)c1csnn1 + water, O", "type": "oxidation of the sulfur atom with hydrogen peroxide", "delta_h_kj_per_mol": -205, "gibbs_energy_of_reaction_kj_per_mol": -199}